## Electron affinities of radicals, computed (gas phase, 298.15 K, from a machine-learned potential, ±3 kJ/mol)

radical	anion	electron affinity (kJ/mol)
CCc1c(SC)cc(C=N[O])cc1C(=O)OC1(CCO)CCCC1	CCc1c(SC)cc(C=N[O-])cc1C(=O)OC1(CCO)CCCC1	204.2
CCc1c(SC)cc(C=NO)cc1C(=O)OC1(CC[O])CCCC1	CCc1c(SC)cc(C=NO)cc1C(=O)OC1(CC[O-])CCCC1	239.8